Computed heats of reaction (gas phase, 298.15 K, machine-learned potential, ±0.6 kcal/mol)

reaction: heat of reaction (kcal/mol)
CC(=C=O)c1ccco1 + ClCl = CC(=C=O)c1occc1Cl + Cl: -25.7
CC(=C=O)c1ccco1 + ClCl = O=C=C(CCl)c1ccco1 + Cl: -26.9
CC(=C=O)c1ccco1 + C = CC + O=C=Cc1ccco1: 3.8
CC(=C=O)c1ccco1 + O[N+](=O)[O-] = CC(=C=O)c1occc1[N+](=O)[O-] + O: -25.8
CC(=C=O)c1ccco1 + O[N+](=O)[O-] = CC(=C=O)c1ccc([N+](=O)[O-])o1 + O: -26.1
CC(=C=O)c1ccco1 + ClCl = CC(=C=O)c1ccc(Cl)o1 + Cl: -26.3
Clc1ccnnc1 + ClCl = Clc1ccnnc1Cl + Cl: -27.3
Clc1ccnnc1 + O[N+](=O)[O-] = O=[N+]([O-])c1nnccc1Cl + O: -20.6
Clc1ccnnc1 + O[N+](=O)[O-] = O=[N+]([O-])c1cc(Cl)cnn1 + O: -24.1
Clc1ccnnc1 + ClCl = Clc1cnncc1Cl + Cl: -26.7